## Computed conformers (isolated molecules, atoms numbered as in the SMILES, hydrogens last, ±0.4 kJ/mol)

### CS[C@@H]1C=C1B(O)O

conformer	shape	relative energy (kJ/mol)
1	C1-S2-C3-C4 167°; C4-C5-B6-O7 88°; C5-B6-O7-H14 180°; C5-B6-O8-H15 3°	0.00
2	C1-S2-C3-C4 143°; C4-C5-B6-O7 13°; C5-B6-O7-H14 0°; C5-B6-O8-H15 179°	3.40

### CS[C@@H]1C=C1C(=O)O

conformer	shape	relative energy (kJ/mol)
1	C1-S2-C3-C4 143°; C4-C5-C6-O7 -164°; C5-C6-O8-H14 -179°	0.00
2	C1-S2-C3-C4 -90°; C4-C5-C6-O7 7°; C5-C6-O8-H14 179°	4.52
3	C1-S2-C3-C4 -88°; C4-C5-C6-O7 -177°; C5-C6-O8-H14 -180°	4.83
4	C1-S2-C3-C4 174°; C4-C5-C6-O7 73°; C5-C6-O8-H14 4°	11.17
5	C1-S2-C3-C4 142°; C4-C5-C6-O7 -165°; C5-C6-O8-H14 0°	15.06

### CS[C@@H]1C=C1C(F)F

conformer	shape	relative energy (kJ/mol)
1	C1-S2-C3-C4 141°; C4-C5-C6-F7 118°	0.00
2	C1-S2-C3-C4 154°; C4-C5-C6-F7 132°	0.58
3	C1-S2-C3-C4 158°; C4-C5-C6-F7 16°	0.59
4	C1-S2-C3-C4 -85°; C4-C5-C6-F7 129°	1.80

### CS[C@@H]1C=C1CCl

conformer	shape	relative energy (kJ/mol)
1	C1-S2-C3-C4 154°; C4-C5-C6-Cl7 136°	0.00
2	C1-S2-C3-C4 157°; C4-C5-C6-Cl7 6°	0.33
3	C1-S2-C3-C4 -79°; C4-C5-C6-Cl7 4°	0.62
4	C1-S2-C3-C4 -85°; C4-C5-C6-Cl7 127°	2.27